Bonds broken and formed (computed, isolated molecules, 298.15 K, bond dissociation enthalpies in kJ/mol, from a machine-learned potential, ±1.9 kJ/mol)

2-hydroxyfuran (Oc1ccco1) + chlorine (ClCl) -> Oc1cc(Cl)co1 + hydrogen chloride (Cl): ΔH -109.7 kJ/mol
  broken: C-H in 2-hydroxyfuran (Oc1ccco1) 500.4, Cl-Cl in chlorine (ClCl) 242.0
  formed: C-Cl in Oc1cc(Cl)co1 421.0, H-Cl in hydrogen chloride (Cl) 431.1